# Reaction enthalpies from bond strengths (calculated, isolated molecules, 298.15 K, bond dissociation enthalpies in kJ/mol, from a machine-learned potential, ±3 kJ/mol)

O=C1CC(Cc2ccccc2)CCN1S + Br -> O=C1CC(Br)CCN1S + Cc1ccccc1: ΔH 20.9 kJ/mol
  broken: C-C in O=C1CC(Cc2ccccc2)CCN1S 325.7, Br-H in Br 364.7
  formed: C-Br in O=C1CC(Br)CCN1S 294.8, C-H in Cc1ccccc1 374.7